Calculated bonds broken and formed (gas phase, 298.15 K, bond dissociation enthalpies in kJ/mol, ±2 kJ/mol)

OCCn1nnnc1F + F -> OCF + Cn1nnnc1F
Broken: C-C in OCCn1nnnc1F 354, F-H in F 570
Formed: C-F in OCF 488, C-H in Cn1nnnc1F 406
ΔH = 924 - 894 = 30 kJ/mol